**Computed bond dissociation enthalpy by substituent (isolated molecules, 298.15 K, from a machine-learned potential, ±0.5 kcal/mol)**

substituent,molecule,product,bond dissociation enthalpy (kcal/mol)
nitro,CSCNC(=O)C(N)[N+](=O)[O-],CSC[N]C(=O)C(N)[N+](=O)[O-] + [H],106.7
bromo,CSCNC(=O)C(N)Br,CSC[N]C(=O)C(N)Br + [H],107.3
fluoro,CSCNC(=O)C(N)F,CSC[N]C(=O)C(N)F + [H],107.4
chloro,CSCNC(=O)C(N)Cl,CSC[N]C(=O)C(N)Cl + [H],107.7
cyano,CSCNC(=O)C(N)C#N,CSC[N]C(=O)C(N)C#N + [H],108.5
isopropyl,CSCNC(=O)C(N)C(C)C,CSC[N]C(=O)C(N)C(C)C + [H],108.7
methyl,CSCNC(=O)C(C)N,CSC[N]C(=O)C(C)N + [H],109.2
hydroxymethyl,CSCNC(=O)C(N)CO,CSC[N]C(=O)C(N)CO + [H],109.3
mercapto,CSCNC(=O)C(N)S,CSC[N]C(=O)C(N)S + [H],109.5
vinyl,C=CC(N)C(=O)NCSC,C=CC(N)C(=O)[N]CSC + [H],109.6
methoxy,COC(N)C(=O)NCSC,COC(N)C(=O)[N]CSC + [H],109.6
methoxycarbonyl,COC(=O)C(N)C(=O)NCSC,COC(=O)C(N)C(=O)[N]CSC + [H],109.6
methylsulfonyl,CSCNC(=O)C(N)S(C)(=O)=O,CSC[N]C(=O)C(N)S(C)(=O)=O + [H],109.7
acetoxy,CSCNC(=O)C(N)OC(C)=O,CSC[N]C(=O)C(N)OC(C)=O + [H],110.2
aminomethyl,CSCNC(=O)C(N)CN,CSC[N]C(=O)C(N)CN + [H],110.6
tert-butyl,CSCNC(=O)C(N)C(C)(C)C,CSC[N]C(=O)C(N)C(C)(C)C + [H],110.9
fluoromethyl,CSCNC(=O)C(N)CF,CSC[N]C(=O)C(N)CF + [H],110.9
formyl,CSCNC(=O)C(N)C=O,CSC[N]C(=O)C(N)C=O + [H],111.5
hydroxy,CSCNC(=O)C(N)O,CSC[N]C(=O)C(N)O + [H],111.7
acetamido,CSCNC(=O)C(N)NC(C)=O,CSC[N]C(=O)C(N)NC(C)=O + [H],113.1